Calculated electron affinities of radicals (isolated molecules, 298.15 K, ±0.5 kcal/mol)

radical	anion	electron affinity (kcal/mol)
[O]c1cc(=O)c2ccccc2o1	O=c1cc([O-])oc2ccccc12	78.8
[CH2]C(=O)CCC(N)CCl	[CH2-]C(=O)CCC(N)CCl	50.3
CC(=O)[CH]CC(N)CCl	CC(=O)[CH-]CC(N)CCl	49.7
CC(=O)CCC([NH])CCl	CC(=O)CCC([NH-])CCl	38.1